# Bonds broken and formed, calculated (gas phase, 298.15 K, bond dissociation enthalpies in kJ/mol, from a machine-learned potential, ±1.8 kJ/mol)

CC=CO + OO -> O + CC=C(O)O; broken H-C in CC=CO 457.5, O-O in OO 209.5; formed H-O in O 496.4, C-O in CC=C(O)O 469.3; ΔH 667.0 - 965.7 = -298.7 kJ/mol